Proton affinities (computed, isolated molecules, 298.15 K, from a machine-learned potential, ±0.5 kcal/mol)

CC(=O)CC(N)CC(F)(F)F

ion formed,atom,proton affinity (kcal/mol)
CC(=O)CC([NH3+])CC(F)(F)F,N,221.9

CC(=O)CC(N)CCl

ion formed,atom,proton affinity (kcal/mol)
CC(=O)CC([NH3+])CCl,N,224.3

CC(=O)CC(N)CNC(C)=O

ion formed,atom,proton affinity (kcal/mol)
CC(=O)CC([NH3+])CNC(C)=O,N,237.2